**Conformers, computed (isolated molecules, atoms numbered as in the SMILES, hydrogens last, machine-learned potential, ±0.4 kJ/mol)**

**CC(C)(C)[C@@]12C[C@]1(C(F)F)CCO2**

conformer: shape | relative energy (kJ/mol)
1: C1-C2-C5-C6 -38°; C6-C7-C8-F9 -97° | 0.00
2: C1-C2-C5-C6 -160°; C6-C7-C8-F9 13° | 8.98
3: C1-C2-C5-C6 -39°; C6-C7-C8-F9 15° | 13.28
4: C1-C2-C5-C6 -159°; C6-C7-C8-F9 14° | 16.46

**c1ccc(S[C@@H]2C[C@@H]3CSCS[C@@H]3N2)cc1**

1: C3-C4-S5-C6 90°; C4-S5-C6-C7 62° | 0.00
2: C3-C4-S5-C6 92°; C4-S5-C6-C7 61° | 6.90
3: C3-C4-S5-C6 82°; C4-S5-C6-C7 -178° | 8.05
4: C3-C4-S5-C6 -81°; C4-S5-C6-C7 -76° | 11.17
5: C3-C4-S5-C6 -94°; C4-S5-C6-C7 61°; C7 on C8 equatorial; N14 on C13 axial | 11.43

**c1ccc(S[C@@H]2C[C@@H]3CSCS[C@H]3N2)cc1**

1: C3-C4-S5-C6 78°; C4-S5-C6-C7 174°; C7 on C8 equatorial; N14 on C13 equatorial | 0.00
2: C3-C4-S5-C6 87°; C4-S5-C6-C7 64°; C7 on C8 equatorial; N14 on C13 equatorial | 0.49
3: C3-C4-S5-C6 -8°; C4-S5-C6-C7 -168°; C7 on C8 equatorial; N14 on C13 equatorial | 2.27
4: C3-C4-S5-C6 74°; C4-S5-C6-C7 60°; C7 on C8 equatorial; N14 on C13 equatorial | 8.61
5: C3-C4-S5-C6 106°; C4-S5-C6-C7 -64°; C7 on C8 equatorial; N14 on C13 equatorial | 9.13

**c1ccc(S[C@@H]2C[C@H]3CSCS[C@@H]3N2)cc1**

1: C3-C4-S5-C6 86°; C4-S5-C6-C7 164°; C7 on C8 equatorial; N14 on C13 equatorial | 0.00
2: C3-C4-S5-C6 86°; C4-S5-C6-C7 51°; C7 on C8 equatorial; N14 on C13 equatorial | 1.02
3: C3-C4-S5-C6 -19°; C4-S5-C6-C7 -164°; C7 on C8 equatorial; N14 on C13 equatorial | 2.28
4: C3-C4-S5-C6 109°; C4-S5-C6-C7 -78°; C7 on C8 equatorial; N14 on C13 equatorial | 3.83
5: C3-C4-S5-C6 -74°; C4-S5-C6-C7 -74°; C7 on C8 equatorial; N14 on C13 equatorial | 3.89

**c1ccc(S[C@@H]2C[C@H]3CSCS[C@H]3N2)cc1**

1: C3-C4-S5-C6 -95°; C4-S5-C6-C7 50° | 0.00
2: C3-C4-S5-C6 83°; C4-S5-C6-C7 170° | 0.27
3: C3-C4-S5-C6 105°; C4-S5-C6-C7 -72° | 4.92
4: C3-C4-S5-C6 88°; C4-S5-C6-C7 51°; C7 on C8 axial; N14 on C13 equatorial | 6.43
5: C3-C4-S5-C6 73°; C4-S5-C6-C7 51° | 7.92

**CC(=O)CCC(=O)C(=O)C[S@@](C)=O**

1: C1-C2-C4-C5 -174°; C2-C4-C5-C6 -60°; C4-C5-C6-O7 -51°; C5-C6-C8-O9 13°; C6-C8-C10-S11 74° | 0.00
2: C1-C2-C4-C5 170°; C2-C4-C5-C6 58°; C4-C5-C6-O7 59°; C5-C6-C8-O9 -26°; C6-C8-C10-S11 -174° | 4.43
3: C1-C2-C4-C5 -175°; C2-C4-C5-C6 -176°; C4-C5-C6-O7 7°; C5-C6-C8-O9 -31°; C6-C8-C10-S11 -83° | 4.56
4: C1-C2-C4-C5 -177°; C2-C4-C5-C6 67°; C4-C5-C6-O7 15°; C5-C6-C8-O9 26°; C6-C8-C10-S11 70° | 4.65
5: C1-C2-C4-C5 171°; C2-C4-C5-C6 58°; C4-C5-C6-O7 54°; C5-C6-C8-O9 -23°; C6-C8-C10-S11 93° | 5.47